## Computed electron affinities of radicals (isolated molecules, 298.15 K, ±0.02 eV)

radical,anion,electron affinity (eV)
C1=NC=C(c2ccco2)[N]1,c1coc(-c2cnc[n-]2)c1,2.616
C1=NC=C(Cc2ccccc2)[N]1,c1ccc(Cc2cnc[n-]2)cc1,2.653